Proton affinities (computed, gas phase, 298.15 K, from a machine-learned potential, ±2 kJ/mol)

**C=CCN(C)C(=O)COC(C)=O**

ion formed: atom; proton affinity (kJ/mol)
C=CCN(C)C(=[OH+])COC(C)=O: O; 928

**C=CCN(C)C(=O)CSC**

C=CCN(C)C(=[OH+])CSC: O; 932